# Bond dissociation enthalpies, computed (gas phase, 298.15 K, some bonds left out, from a machine-learned potential, ±2 kJ/mol)

## O=C(O)N(Cc1ccccc1)c1ccc(F)cc1

bond: radicals formed | bond dissociation enthalpy (kJ/mol)
C-F: O=C(O)N(Cc1ccccc1)c1cc[c]cc1 + fluorine atom, [F] | 529.5
C-H: O=C(O)N(Cc1ccccc1)c1c[c]c(F)cc1 + hydrogen atom, [H] | 482.2
C-H: O=C(O)N(Cc1ccccc1)c1[c]cc(F)cc1 + hydrogen atom, [H] | 477.6
C-H: O=C(O)N(Cc1[c]cccc1)c1ccc(F)cc1 + hydrogen atom, [H] | 472.3
C-H: O=C(O)N(Cc1cc[c]cc1)c1ccc(F)cc1 + hydrogen atom, [H] | 472.0
C-H: O=C(O)N(Cc1c[c]ccc1)c1ccc(F)cc1 + hydrogen atom, [H] | 471.4
O-H: [O]C(=O)N(Cc1ccccc1)c1ccc(F)cc1 + hydrogen atom, [H] | 453.1
C-O: O=[C]N(Cc1ccccc1)c1ccc(F)cc1 + hydroxyl radical, [OH] | 449.1
C-N: O=C(O)[N]Cc1ccccc1 + Fc1cc[c]cc1 | 446.4
C-C: [CH2]N(C(=O)O)c1ccc(F)cc1 + phenyl radical, [c]1ccccc1 | 410.0
C-H: O=C(O)N([CH]c1ccccc1)c1ccc(F)cc1 + hydrogen atom, [H] | 367.8
C-N: O=[C]O + Fc1ccc([N]Cc2ccccc2)cc1 | 362.5
C-N: O=C(O)[N]c1ccc(F)cc1 + benzyl radical, [CH2]c1ccccc1 | 286.7

## O=C(O)N(Cl)Cc1ccccc1

C-H: O=C(O)N(Cl)Cc1[c]cccc1 + hydrogen atom, [H] | 472.2
C-H: O=C(O)N(Cl)Cc1cc[c]cc1 + hydrogen atom, [H] | 472.1
C-H: O=C(O)N(Cl)Cc1c[c]ccc1 + hydrogen atom, [H] | 471.7
O-H: [O]C(=O)N(Cl)Cc1ccccc1 + hydrogen atom, [H] | 455.7
C-O: O=[C]N(Cl)Cc1ccccc1 + hydroxyl radical, [OH] | 453.8
C-C: [CH2]N(Cl)C(=O)O + phenyl radical, [c]1ccccc1 | 413.7
C-H: O=C(O)N(Cl)[CH]c1ccccc1 + hydrogen atom, [H] | 382.6
C-N: O=[C]O + Cl[N]Cc1ccccc1 | 343.6
C-N: O=C(O)[N]Cl + benzyl radical, [CH2]c1ccccc1 | 294.2
Cl-N: O=C(O)[N]Cc1ccccc1 + chlorine atom, [Cl] | 258.0

## O=C(O)N(Cl)c1ccc(F)cc1

C-F: O=C(O)N(Cl)c1cc[c]cc1 + fluorine atom, [F] | 529.4
C-H: O=C(O)N(Cl)c1c[c]c(F)cc1 + hydrogen atom, [H] | 483.6
C-H: O=C(O)N(Cl)c1[c]cc(F)cc1 + hydrogen atom, [H] | 474.6
O-H: [O]C(=O)N(Cl)c1ccc(F)cc1 + hydrogen atom, [H] | 451.1
C-N: O=C(O)[N]Cl + Fc1cc[c]cc1 | 388.2
C-N: O=[C]O + Fc1ccc([N]Cl)cc1 | 288.9
Cl-N: O=C(O)[N]c1ccc(F)cc1 + chlorine atom, [Cl] | 192.3